## Computed conformers (gas phase, atoms numbered as in the SMILES, hydrogens last, from a machine-learned potential, ±0.004 eV)

### C[C@H](C1CCCCC1)[C@H](S)[C@H]1OCC[C@@H]1S(C)(=O)=O

conformer: shape, energy above the lowest (eV)
1: C1-C2-C3-C4 170°; C1-C2-C9-S10 58°; C2-C9-S10-H36 -78°; C2-C9-C11-O12 75°; C14-C15-S16-C17 -179°; C2 on C3 equatorial, 0.000
2: C1-C2-C3-C4 61°; C1-C2-C9-S10 -66°; C2-C9-S10-H36 -61°; C2-C9-C11-O12 65°; C14-C15-S16-C17 -56°; C2 on C3 equatorial, 0.018
3: C1-C2-C3-C4 176°; C1-C2-C9-S10 61°; C2-C9-S10-H36 -75°; C2-C9-C11-O12 76°; C14-C15-S16-C17 -54°; C2 on C3 equatorial, 0.028
4: C1-C2-C3-C4 58°; C1-C2-C9-S10 58°; C2-C9-S10-H36 -179°; C2-C9-C11-O12 178°; C14-C15-S16-C17 71°; C2 on C3 equatorial, 0.045
5: C1-C2-C3-C4 175°; C1-C2-C9-S10 54°; C2-C9-S10-H36 -178°; C2-C9-C11-O12 175°; C14-C15-S16-C17 178°; C2 on C3 equatorial, 0.086

### C[C@H](c1conn1)[C@H]1CCCN1

1: C1-C2-C3-C4 157°; C1-C2-C8-C9 72°, 0.000
2: C1-C2-C3-C4 120°; C1-C2-C8-C9 -176°, 0.025
3: C1-C2-C3-C4 -12°; C1-C2-C8-C9 71°; hydrogen bond N12-H···N7 2.26 Å, 0.045
4: C1-C2-C3-C4 140°; C1-C2-C8-C9 60°, 0.058
5: C1-C2-C3-C4 114°; C1-C2-C8-C9 178°, 0.071

### N#CCc1oc(S(N)(=O)=O)nc1N

1: C2-C3-C4-O5 -162°; O5-C6-S7-N8 -174°; C6-S7-N8-H16 67°; N11-C12-N13-H18 158°, 0.000
2: C2-C3-C4-O5 -160°; O5-C6-S7-N8 82°; C6-S7-N8-H16 -118°; N11-C12-N13-H18 155°, 0.076

19
N#CCc1oc(S(N)(=O)=O)nc1N conformer 1, 0.000 eV
N -2.4690 -3.5248 -0.5037
C -1.4474 -3.0551 -0.7701
C -0.1687 -2.4039 -1.0522
C -0.1164 -1.0690 -0.3962
O 0.8417 -0.1960 -0.8715
C 0.6836 0.8940 -0.1173
S 1.7258 2.2887 -0.4532
N 1.3796 3.3204 0.7391
O 3.0632 1.8480 -0.2775
O 1.2629 2.8569 -1.6686
N -0.2459 0.8278 0.7762
C -0.7792 -0.4453 0.6149
N -1.7603 -0.8894 1.4771
H 0.6384 -3.0548 -0.7112
H -0.0651 -2.2901 -2.1317
H 1.6665 2.9938 1.6502
H 0.4304 3.6635 0.7134
H -2.3403 -1.6322 1.1196
H -2.2997 -0.1322 1.8628

19
N#CCc1oc(S(N)(=O)=O)nc1N conformer 2, 0.076 eV
N 2.4598 -2.0162 -2.8920
C 2.4177 -1.2231 -2.0525
C 2.3031 -0.2511 -0.9655
C 0.9654 -0.3528 -0.3208
O 0.5535 0.7413 0.4072
C -0.6339 0.3666 0.9012
S -1.5228 1.5475 1.8671
N -2.2500 2.4501 0.7219
O -2.5132 0.8176 2.5713
O -0.5456 2.3639 2.4980
N -1.0247 -0.8193 0.5781
C 0.0023 -1.3100 -0.2119
N -0.0460 -2.6087 -0.6718
H 2.4411 0.7489 -1.3771
H 3.1110 -0.4270 -0.2526
H -1.9601 3.4155 0.7474
H -3.2474 2.3065 0.6819
H 0.4775 -2.7882 -1.5139
H -0.9878 -2.9615 -0.7160

### C=Cc1cc(Br)cc(CN)c1

1: C1-C2-C3-C4 4°; C7-C8-C9-N10 -140°; C8-C9-N10-H19 67°, 0.000
2: C1-C2-C3-C4 180°; C7-C8-C9-N10 -139°; C8-C9-N10-H19 66°, 0.002
3: C1-C2-C3-C4 9°; C7-C8-C9-N10 -37°; C8-C9-N10-H19 175°, 0.003
4: C1-C2-C3-C4 8°; C7-C8-C9-N10 -87°; C8-C9-N10-H19 -58°, 0.009
5: C1-C2-C3-C4 -174°; C7-C8-C9-N10 -85°; C8-C9-N10-H19 -57°, 0.011

### CC(=O)Nc1cccc(OCC#N)c1

1: C1-C2-N4-C5 -175°; C2-N4-C5-C6 168°; C8-C9-O10-C11 178°; C9-O10-C11-C12 -72°, 0.000
2: C1-C2-N4-C5 -178°; C2-N4-C5-C6 179°; C8-C9-O10-C11 -180°; C9-O10-C11-C12 180°, 0.006
3: C1-C2-N4-C5 176°; C2-N4-C5-C6 -176°; C8-C9-O10-C11 4°; C9-O10-C11-C12 -73°, 0.030
4: C1-C2-N4-C5 -177°; C2-N4-C5-C6 180°; C8-C9-O10-C11 5°; C9-O10-C11-C12 -74°, 0.031
5: C1-C2-N4-C5 -176°; C2-N4-C5-C6 -6°; C8-C9-O10-C11 5°; C9-O10-C11-C12 -74°, 0.043

### CC(=O)O/C=C/N=[N+]=[N-]

1: C1-C2-O4-C5 180°; C2-O4-C5-C6 -178°; C5-C6-N7-N8 -180°, 0.000
2: C1-C2-O4-C5 179°; C2-O4-C5-C6 176°; C5-C6-N7-N8 179°, 0.002
3: C1-C2-O4-C5 180°; C2-O4-C5-C6 0°; C5-C6-N7-N8 180°, 0.088

14
CC(=O)O/C=C/N=[N+]=[N-] conformer 1, 0.000 eV
C 1.2451 1.6046 -2.1291
C 0.6507 0.3160 -1.6561
O 0.5060 -0.6829 -2.3019
O 0.2783 0.4269 -0.3478
C -0.2898 -0.6864 0.2291
C -0.6930 -0.6023 1.4943
N -1.2710 -1.7359 2.1044
N -1.6276 -1.5801 3.2763
N -1.9954 -1.5674 4.3492
H 0.5070 2.3988 -2.0389
H 2.0930 1.8680 -1.5009
H 1.5575 1.4993 -3.1611
H -0.3715 -1.5670 -0.3870
H -0.5891 0.3084 2.0694

14
CC(=O)O/C=C/N=[N+]=[N-] conformer 2, 0.002 eV
C 1.6179 -1.5887 1.8782
C 1.0051 -1.4017 0.5265
O 1.0944 -2.1513 -0.4043
O 0.3218 -0.2213 0.4788
C -0.2706 0.0990 -0.7220
C -1.0045 1.2070 -0.7857
N -1.6102 1.5552 -2.0118
N -2.2888 2.5864 -1.9924
N -2.9377 3.5094 -2.1088
H 2.4529 -0.8982 1.9859
H 0.8943 -1.3607 2.6561
H 1.9750 -2.6076 1.9709
H -0.1004 -0.5759 -1.5450
H -1.1492 1.8484 0.0735

14
CC(=O)O/C=C/N=[N+]=[N-] conformer 3, 0.088 eV
C 0.6331 -2.7543 -0.5406
C 0.2986 -1.2949 -0.5173
O 0.1611 -0.5885 -1.4774
O 0.1718 -0.8739 0.7665
C -0.1297 0.4299 1.0906
C -0.3380 1.4724 0.2824
N -0.6297 2.7035 0.9187
N -0.8178 3.6540 0.1531
N -1.0099 4.6027 -0.4373
H 1.5674 -2.9236 -0.0097
H -0.1442 -3.3177 -0.0295
H 0.7218 -3.0837 -1.5691
H -0.1863 0.5430 2.1614
H -0.2980 1.4312 -0.7919